**Computed bond dissociation enthalpies (gas phase, 298.15 K, ±0.5 kcal/mol)**

FCNc1cccc(C(F)(F)F)c1

bond: radicals formed, bond dissociation enthalpy (kcal/mol)
C-F: [F] + [CH2]Nc1cccc(C(F)(F)F)c1, 109.1
C-N: [CH2]F + [NH]c1cccc(C(F)(F)F)c1, 81.7
C-N: [NH]CF + FC(F)(F)c1c[c]ccc1, 102.6
C-C: FCNc1c[c]ccc1 + F[C](F)F, 110.5
C-F: FCNc1cccc([C](F)F)c1 + [F], 119.3
C-H: F[CH]Nc1cccc(C(F)(F)F)c1 + [H], 98.8
N-H: FC[N]c1cccc(C(F)(F)F)c1 + [H], 93.3
C-H: FCNc1[c]ccc(C(F)(F)F)c1 + [H], 113.3
C-H: FCNc1c[c]cc(C(F)(F)F)c1 + [H], 113.2
C-H: FCNc1cc[c]c(C(F)(F)F)c1 + [H], 115.1
C-H: FCNc1[c]c(C(F)(F)F)ccc1 + [H], 114.4

C[Si](C)(C)c1ccc(F)cc1

C-Si: [CH3] + C[Si](C)c1ccc(F)cc1, 93.7
C-Si: C[Si](C)C + Fc1cc[c]cc1, 104.2
C-F: C[Si](C)(C)c1cc[c]cc1 + [F], 126.6
C-H: [CH2][Si](C)(C)c1ccc(F)cc1 + [H], 101.4
C-H: C[Si](C)(C)c1[c]cc(F)cc1 + [H], 111.2
C-H: C[Si](C)(C)c1c[c]c(F)cc1 + [H], 114.7

COc1cccnc1F

C-O: [CH3] + [O]c1cccnc1F, 64.7
C-O: C[O] + Fc1[c]cccn1, 100.8
C-F: COc1[c]nccc1 + [F], 122.1
C-H: [CH2]Oc1cccnc1F + [H], 98.3
C-H: COc1[c]ccnc1F + [H], 113.0
C-H: COc1c[c]cnc1F + [H], 114.1
C-H: COc1cc[c]nc1F + [H], 110.1

CN(C)c1ccc(OS(C)(=O)=O)cc1

C-N: [CH3] + C[N]c1ccc(OS(C)(=O)=O)cc1, 70.2
C-N: C[N]C + CS(=O)(=O)Oc1cc[c]cc1, 95.4
C-O: CN(C)c1cc[c]cc1 + CS([O])(=O)=O, 101.7
O-S: CN(C)c1ccc([O])cc1 + C[S](=O)=O, 52.8
C-S: CN(C)c1ccc(O[S](=O)=O)cc1 + [CH3], 78.0
C-H: [CH2]N(C)c1ccc(OS(C)(=O)=O)cc1 + [H], 90.3
C-H: CN(C)c1[c]cc(OS(C)(=O)=O)cc1 + [H], 111.6
C-H: CN(C)c1c[c]c(OS(C)(=O)=O)cc1 + [H], 114.1
C-H: [CH2]S(=O)(=O)Oc1ccc(N(C)C)cc1 + [H], 104.7